## Bond lengths and angles (calculated, isolated molecules, atoms numbered as in the SMILES, hydrogens last)

### C[C@H](CN)[C@]1(Cn2nccn2)CCN[C@](O)(S(C)(=O)=O)C1

bond: length (Å)
C1-C2: 1.533
C2-C3: 1.534
C3-N4: 1.464
C2-C5: 1.561
C5-C6: 1.545
C6-N7: 1.452
N7:N8: 1.320
N8:C9: 1.336
C9:C10: 1.394
C10:N11: 1.335
C5-C12: 1.541
C12-C13: 1.529
C13-N14: 1.462
N14-C15: 1.443
C15-O16: 1.395
C15-S17: 1.832
S17-C18: 1.763
S17=O19: 1.441
S17=O20: 1.436
C15-C21: 1.529
C21-C5: 1.539
N11:N7: 1.327
C1-H22: 1.087
C1-H23: 1.091
C1-H24: 1.089
C2-H25: 1.093
C3-H26: 1.098
C3-H27: 1.090
N4-H28: 1.011
N4-H29: 1.010
C6-H30: 1.086
C6-H31: 1.087
C9-H32: 1.074
C10-H33: 1.074
C12-H34: 1.092
C12-H35: 1.094
C13-H36: 1.089
C13-H37: 1.089
N14-H38: 1.015
O16-H39: 0.974
C18-H40: 1.084
C18-H41: 1.087
C18-H42: 1.085
C21-H43: 1.094
C21-H44: 1.088

angle: value (degrees)
C1-C2-C3: 107.4
C1-C2-C5: 113.0
C3-C2-C5: 115.0
C2-C3-N4: 113.1
C2-C5-C6: 108.8
C2-C5-C12: 112.1
C2-C5-C21: 109.8
C6-C5-C12: 105.1
C6-C5-C21: 113.3
C12-C5-C21: 107.6
C5-C6-N7: 115.9
C6-N7-N8: 122.8
C6-N7-N11: 121.8
N8-N7-N11: 115.3

### C[C@H](CN)[C@@]1(Cn2nccn2)CCN[C@@](O)(S(C)(=O)=O)C1

bond: length (Å)
C1-C2: 1.529
C2-C3: 1.532
C3-N4: 1.467
C2-C5: 1.555
C5-C6: 1.541
C6-N7: 1.453
N7:N8: 1.324
N8:C9: 1.336
C9:C10: 1.395
C10:N11: 1.335
C5-C12: 1.537
C12-C13: 1.517
C13-N14: 1.467
N14-C15: 1.431
C15-O16: 1.413
C15-S17: 1.835
S17-C18: 1.765
S17=O19: 1.432
S17=O20: 1.444
C15-C21: 1.519
C21-C5: 1.546
N11:N7: 1.324
C1-H22: 1.089
C1-H23: 1.090
C1-H24: 1.089
C2-H25: 1.095
C3-H26: 1.088
C3-H27: 1.093
N4-H28: 1.011
N4-H29: 1.011
C6-H30: 1.087
C6-H31: 1.085
C9-H32: 1.075
C10-H33: 1.075
C12-H34: 1.094
C12-H35: 1.088
C13-H36: 1.089
C13-H37: 1.095
N14-H38: 1.014
O16-H39: 0.967
C18-H40: 1.086
C18-H41: 1.083
C18-H42: 1.088
C21-H43: 1.088
C21-H44: 1.091

angle: value (degrees)
C1-C2-C3: 110.2
C1-C2-C5: 113.2
C3-C2-C5: 114.7
C2-C3-N4: 109.6
C2-C5-C6: 113.1
C2-C5-C12: 110.0
C2-C5-C21: 107.1
C6-C5-C12: 112.1
C6-C5-C21: 106.8
C12-C5-C21: 107.5
C5-C6-N7: 115.4
C6-N7-N8: 122.5
C6-N7-N11: 121.9
N8-N7-N11: 115.6

### C[C@H](CN)[C@H]1CCCC[C@@H]1C(C)(C)C

bond: length (Å)
C1-C2: 1.528
C2-C3: 1.526
C3-N4: 1.464
C2-C5: 1.542
C5-C6: 1.536
C6-C7: 1.519
C7-C8: 1.517
C8-C9: 1.523
C9-C10: 1.540
C10-C11: 1.565
C11-C12: 1.536
C11-C13: 1.535
C11-C14: 1.530
C10-C5: 1.555
C1-H15: 1.088
C1-H16: 1.091
C1-H17: 1.090
C2-H18: 1.089
C3-H19: 1.091
C3-H20: 1.096
N4-H21: 1.011
N4-H22: 1.013
C5-H23: 1.098
C6-H24: 1.090
C6-H25: 1.095
C7-H26: 1.094
C7-H27: 1.091
C8-H28: 1.095
C8-H29: 1.092
C9-H30: 1.096
C9-H31: 1.087
C10-H32: 1.098
C12-H33: 1.092
C12-H34: 1.091
C12-H35: 1.088
C13-H36: 1.091
C13-H37: 1.085
C13-H38: 1.092
C14-H39: 1.091
C14-H40: 1.091
C14-H41: 1.089

angle: value (degrees)
C1-C2-C3: 110.9
C1-C2-C5: 111.9
C3-C2-C5: 112.8
C2-C3-N4: 110.4
C2-C5-C6: 110.1
C2-C5-C10: 117.8
C6-C5-C10: 109.4
C5-C6-C7: 112.5
C6-C7-C8: 109.5
C7-C8-C9: 111.2
C8-C9-C10: 113.6
C9-C10-C11: 111.4
C9-C10-C5: 107.6
C11-C10-C5: 116.6

### C[C@H](CN)[C@@H]1CCCC[C@H]1C(C)(C)C

bond: length (Å)
C1-C2: 1.527
C2-C3: 1.537
C3-N4: 1.458
C2-C5: 1.540
C5-C6: 1.535
C6-C7: 1.519
C7-C8: 1.516
C8-C9: 1.523
C9-C10: 1.540
C10-C11: 1.566
C11-C12: 1.536
C11-C13: 1.531
C11-C14: 1.535
C10-C5: 1.555
C1-H15: 1.089
C1-H16: 1.090
C1-H17: 1.091
C2-H18: 1.090
C3-H19: 1.092
C3-H20: 1.091
N4-H21: 1.011
N4-H22: 1.012
C5-H23: 1.097
C6-H24: 1.091
C6-H25: 1.094
C7-H26: 1.091
C7-H27: 1.095
C8-H28: 1.091
C8-H29: 1.094
C9-H30: 1.087
C9-H31: 1.096
C10-H32: 1.098
C12-H33: 1.088
C12-H34: 1.092
C12-H35: 1.091
C13-H36: 1.091
C13-H37: 1.089
C13-H38: 1.091
C14-H39: 1.091
C14-H40: 1.085
C14-H41: 1.092

angle: value (degrees)
C1-C2-C3: 108.5
C1-C2-C5: 113.4
C3-C2-C5: 113.1
C2-C3-N4: 117.4
C2-C5-C6: 110.2
C2-C5-C10: 116.7
C6-C5-C10: 110.0
C5-C6-C7: 112.7
C6-C7-C8: 109.4
C7-C8-C9: 111.0
C8-C9-C10: 113.9
C9-C10-C11: 111.0
C9-C10-C5: 108.0
C11-C10-C5: 116.4